Computed tautomers (gas phase, 298.15 K, machine-learned potential, ±0.6 kcal/mol)

tautomer A               tautomer B               ΔH (A to B) (kcal/mol)  ΔG (A to B) (kcal/mol)
COc1ccc(NC(C)=C(O)O)cc1  COc1ccc(NC(C)C(=O)O)cc1  -19.7                   -19.2
C=C(Nc1ccc(OC)cc1)C(O)O  COc1ccc(NC(C)C(=O)O)cc1  -23.2                   -23.0
COc1ccc(N=C(C)C(O)O)cc1  COc1ccc(NC(C)C(=O)O)cc1  -16.9                   -16.1
CP(C)C(N)=C(O)O          CP(C)C(N)C(=O)O          -20.5                   -19.5
CP(C)C(=N)C(O)O          CP(C)C(N)C(=O)O          -22.4                   -21.7